Heats of reaction, calculated (gas phase, 298.15 K, machine-learned potential, ±0.7 kcal/mol):

reaction,heat of reaction (kcal/mol)
NC(CO)C(=O)OCCO + O (water) -> NC(CO)C(=O)O + OCCO (ethylene glycol),3.0
NC(CO)C(=O)OCCO + C (methane) -> CC(N)C(=O)OCCO + CO (methanol),6.9
NC(CO)C(=O)OCCO -> NC(C=O)C(=O)OCCO + [H][H] (hydrogen),18.7
NC(CO)C(=O)OCCO + C (methane) -> CC(=O)OCCO + NCCO (ethanolamine),3.9
COC(=O)CCC(C)S(C)(=O)=O + ClCl (chlorine) -> CC(CCC(=O)OCCl)S(C)(=O)=O + Cl (hydrogen chloride),-28.0
COC(=O)CCC(C)S(C)(=O)=O + O (water) -> CC(CCC(=O)O)S(C)(=O)=O + CO (methanol),5.4
COC(=O)CCC(C)S(C)(=O)=O + ClCl (chlorine) -> COC(=O)CC(Cl)C(C)S(C)(=O)=O + Cl (hydrogen chloride),-27.4
COC(=O)CCC(C)S(C)(=O)=O + C (methane) -> CCC(C)S(C)(=O)=O + COC(C)=O (methyl acetate),4.2
NC(=O)Oc1ncno1 + ClCl (chlorine) -> NC(=O)Oc1nc(Cl)no1 + Cl (hydrogen chloride),-25.3
NC(=O)Oc1ncno1 + O (water) -> NC(=O)O + Oc1ncno1,-7.9
NC(=O)Oc1ncno1 + O (water) -> N (ammonia) + O=C(O)Oc1ncno1,5.1
NC(=O)Oc1ncno1 + O[N+](=O)[O-] (nitric acid) -> NC(=O)Oc1nc([N+](=O)[O-])no1 + O (water),-17.0
NC1CCCNC1 + ClCl (chlorine) -> NC1CNCCC1Cl + Cl (hydrogen chloride),-31.6
NC1CCCNC1 + ClCl (chlorine) -> NC1CNCC(Cl)C1 + Cl (hydrogen chloride),-32.2
O=Cc1ccc(CO)cc1 + C (methane) -> CO (methanol) + Cc1ccc(C=O)cc1,4.2
O=Cc1ccc(CO)cc1 + ClCl (chlorine) -> O=Cc1ccc(CO)cc1Cl + Cl (hydrogen chloride),-27.4
O=Cc1ccc(CO)cc1 -> O=Cc1ccc(C=O)cc1 + [H][H] (hydrogen),14.9
O=Cc1ccc(CO)cc1 + ClCl (chlorine) -> O=Cc1ccc(CO)c(Cl)c1 + Cl (hydrogen chloride),-29.4
CC(=O)CCOC(=O)C=C[N+](=O)[O-] + Cl (hydrogen chloride) -> CC(=O)CCOC(=O)C(Cl)C[N+](=O)[O-],-14.6
CC(=O)CCOC(=O)C=C[N+](=O)[O-] + O (water) -> CC(=O)CCO + O=C(O)C=C[N+](=O)[O-],2.8
CC(=O)CCOC(=O)C=C[N+](=O)[O-] + Br (hydrogen bromide) -> CC(=O)CCOC(=O)CC(Br)[N+](=O)[O-],-15.4
CC(=O)CCOC(=O)C=C[N+](=O)[O-] + CO (methanol) -> COC(C)(O)CCOC(=O)C=C[N+](=O)[O-],-6.9
C#CC(N)(C#N)CO + ClCl (chlorine) -> C#CC(N)(C#N)C(O)Cl + Cl (hydrogen chloride),-31.6
C#CC(N)(C#N)CO + C (methane) -> C#CC(C)(N)C#N + CO (methanol),6.8
C#CC(N)(C#N)CO -> C#CC(N)(C#N)C=O + [H][H] (hydrogen),23.6
C#CC(N)(C#N)CO + [H][H] (hydrogen) -> C=CC(N)(C#N)CO,-45.9
NCC(CC(=O)O)c1ccccc1 + ClCl (chlorine) -> NC(Cl)C(CC(=O)O)c1ccccc1 + Cl (hydrogen chloride),-34.5
NCC(CC(=O)O)c1ccccc1 + C (methane) -> CCC(CN)c1ccccc1 + O=CO (formic acid),9.7
NCC(CC(=O)O)c1ccccc1 + ClCl (chlorine) -> NCC(Cl)(CC(=O)O)c1ccccc1 + Cl (hydrogen chloride),-29.3
NCC(CC(=O)O)c1ccccc1 + O[N+](=O)[O-] (nitric acid) -> NCC(CC(=O)O)c1ccccc1[N+](=O)[O-] + O (water),-27.3